## Reaction energies (calculated, isolated molecules, 298.15 K, ±3 kJ/mol)

| reaction | ΔH (kJ/mol) | ΔG (kJ/mol) | log10 K |
| --- | --- | --- | --- |
| Cc1ccncc1N + nitric acid, O[N+](=O)[O-] -> Cc1c(N)cncc1[N+](=O)[O-] + water, O | -110.9 | -105.3 | 18.5 |
| Cc1ccncc1N + chlorine, ClCl -> Cc1cc(Cl)ncc1N + hydrogen chloride, Cl | -128.7 | -126.7 | 22.2 |
| Cc1ccncc1S + nitric acid, O[N+](=O)[O-] -> Cc1cc([N+](=O)[O-])ncc1S + water, O | -125.1 | -119.4 | 20.9 |
| Cc1ccncc1S + chlorine, ClCl -> Cc1ccnc(Cl)c1S + hydrogen chloride, Cl | -132.6 | -129.4 | 22.7 |
| Cc1cnccc1Br + nitric acid, O[N+](=O)[O-] -> Cc1c(Br)ccnc1[N+](=O)[O-] + water, O | -106.9 | -103.0 | 18.0 |
| Cc1cnccc1Br + chlorine, ClCl -> Cc1cncc(Cl)c1Br + hydrogen chloride, Cl | -111.8 | -109.3 | 19.2 |